Pair of linked rings of single atoms of S, S24, calculated:

Start (Å):
S 4.41 0.03 -0.05
S 3.59 2.16 0.12
S 1.99 3.52 -0.08
S 0.02 4.18 -0.13
S -2.24 3.74 0.07
S -3.63 2.03 -0.01
S -4.14 -0.02 0.09
S -3.63 -2.01 -0.00
S -2.08 -3.76 0.06
S -0.03 -4.17 0.10
S 1.99 -3.47 -0.03
S 3.62 -2.15 -0.04
S 8.74 0.06 0.03
S 7.83 0.00 2.10
S 6.26 0.02 3.56
S 4.37 -0.08 4.17
S 2.16 -0.01 3.86
S 0.76 0.04 2.05
S 0.29 0.12 -0.02
S 0.70 -0.04 -2.03
S 2.04 0.11 -3.78
S 4.33 -0.07 -4.02
S 6.36 -0.14 -3.51
S 7.82 -0.15 -2.13

Relaxed: S5, 3 S4, S3 and 2 S2
Energy released: 16.6 eV, ±2%

Relaxed positions (Å):
S 5.25 -1.72 -0.22
S 3.81 -0.70 0.48
S 2.46 3.50 1.01
S 1.75 2.18 -0.14
S -1.09 2.50 2.51
S -1.42 3.88 1.24
S -1.98 2.86 -0.54
S -1.93 1.01 -0.10
S -2.09 -2.82 0.06
S -0.71 -4.09 0.33
S 2.84 -3.70 0.53
S 4.62 -3.74 -0.17
S 5.55 2.56 -0.65
S 4.66 3.17 -2.40
S 2.80 0.81 3.46
S 2.75 -0.94 4.21
S 1.18 -1.93 3.18
S 0.48 -0.64 1.98
S 0.65 -0.74 -1.77
S 1.61 -2.35 -2.19
S 3.29 -2.17 -3.10
S 4.09 1.23 -2.84
S 5.94 0.44 -3.07
S 7.00 1.36 -1.43

Heated to 2200 K, 1.5 ps at each temperature: S5, S4, S3 and 6 S2


Wheel of single atoms of C, H and S, C13H6S8:

Start (Å):
C (3.91, -0.02, -0.03); C (3.46, 1.35, -0.06); S (2.97, 2.43, -0.00); H (1.90, 3.39, 0.11); H (0.69, 3.65, 0.07); H (-0.69, 3.71, -0.03); H (-1.96, 3.36, -0.07); H (-2.87, 2.41, -0.10); C (-3.54, 1.26, -0.05); S (-3.92, 0.06, -0.04); C (-3.54, -1.25, -0.07); C (-2.96, -2.42, -0.06); S (-1.95, -3.38, 0.00); H (-0.56, -3.73, 0.01); C (0.73, -3.78, 0.04); S (1.97, -3.39, 0.03); S (2.94, -2.43, -0.03); C (3.58, -1.21, -0.05); S (-2.61, 0.01, -0.12); C (-1.35, 0.04, -0.14); C (0.05, 0.01, 0.04); C (1.36, 0.01, 0.09); S (2.56, -0.10, 0.09); S (0.09, -2.63, 0.06); C (-0.09, -1.31, 0.05); C (-0.00, 1.31, 0.08); C (-0.01, 2.62, -0.02)

Relaxed: C10H2S6, C3S2 and 2 H2 (hydrogen)
Energy released: 126.2 eV, ±2%

Heated to 2200 K, 1.5 ps at each temperature: C9H2S4, C3S2, CS2 (carbon disulfide) and 2 H2